# Electron affinities of radicals (calculated, gas phase, 298.15 K, machine-learned potential, ±3 kJ/mol)

radical,anion,electron affinity (kJ/mol)
[NH]S(=O)(=O)c1coc(COc2cncc3cn[nH]c23)n1,[NH-]S(=O)(=O)c1coc(COc2cncc3cn[nH]c23)n1,380
NS(=O)(=O)c1coc(COc2cncc3c2[N]N=C3)n1,NS(=O)(=O)c1coc(COc2cncc3cn[n-]c23)n1,372
[CH2]S(=O)(=O)c1cc(-c2cccs2)n[nH]1,[CH2-]S(=O)(=O)c1cc(-c2cccs2)n[nH]1,272
CS(=O)(=O)C1=CC(c2cccs2)=N[N]1,CS(=O)(=O)c1cc(-c2cccs2)n[n-]1,351